Acidities (computed, isolated molecules, 298.15 K, machine-learned potential, ±0.6 kcal/mol)

CS(=O)(=O)c1cccc(C(=O)OCC=O)c1:

ion formed: atom | deprotonation enthalpy (kcal/mol)
CS(=O)(=O)c1cccc(C(=O)O[CH-]C=O)c1: C | 347.5
[CH2-]S(=O)(=O)c1cccc(C(=O)OCC=O)c1: C | 356.5

CS(=O)(=O)c1cccc(C(=O)OCCN)c1:

[CH2-]S(=O)(=O)c1cccc(C(=O)OCCN)c1: C | 358.6
CS(=O)(=O)c1cccc(C(=O)OCC[NH-])c1: N | 385.1

CS(=O)(=O)c1cccc(C(=O)OCS)c1:

CS(=O)(=O)c1cccc(C(=O)OC[S-])c1: S | 338.7
[CH2-]S(=O)(=O)c1cccc(C(=O)OCS)c1: C | 358.2

CS(=O)(=O)c1cccc(C(=O)OC[N+](=O)[O-])c1:

CS(=O)(=O)c1cccc(C(=O)O[CH-][N+](=O)[O-])c1: C | 345.3
[CH2-]S(=O)(=O)c1cccc(C(=O)OC[N+](=O)[O-])c1: C | 355.3

CSCOC(=O)c1cccc(C(N)=O)c1:

CSCOC(=O)c1cccc(C([NH-])=O)c1: N | 348.5